Isomers (calculated, isolated molecules, 298.15 K):

**C11H18N3P (±0.2 kcal/mol)**

isomer                          relative enthalpy (kcal/mol)
CCC[P@@](C)[C@@H]1NCCc2ncncc21  0.0
CCC[P@@](C)[C@H]1NCCc2ncncc21   1.1

**C7H9F3O2S (±0.6 kcal/mol)**

isomer                              relative enthalpy (kcal/mol)
O=C(O)[C@@H]1C[C@@H](C(F)(F)F)CCS1  0.0
O=C(COC(F)(F)F)[C@@H]1CCCS1         25.8
C=C[C@@H](OC(=O)CSC)C(F)(F)F        33.1
C=CCCC(=O)SCOC(F)(F)F               37.9
C=CCCSC(=O)COC(F)(F)F               38.9
O=C(CC1CC1)SCOC(F)(F)F              44.3
C[S@@](=O)C1=CCC[C@H]1OC(F)(F)F     50.3
C=CCCOC(=S)COC(F)(F)F               50.8
FC(F)(F)OCOC(=S)CC1CC1              53.6
C=C[C@@H](OC/C=C/S)OC(F)(F)F        58.9
C=C(CO/C=C/C(F)(F)F)[S@@](C)=O      75.8
C=C(CO/C=C/[S@@](C)=O)C(F)(F)F      76.7

**C15H10N6O3 (±1 kcal/mol)**

isomer                                        relative enthalpy (kcal/mol)
CC(=O)c1nc(C(=O)Nc2nccc3nnccc23)cnc1C=O       0.0
OCOc1onnc1/C=N/c1ccc2cnc3cnccc3c2n1           15.6
N#Cc1ccc(NOC(=O)Oc2nnnc3ccccc23)c(N)c1        38.1
C#Cc1cc2nc([N+](=O)[O-])nnc2cc1CCc1ccc(O)nn1  114.5